**Bond strengths (computed, gas phase, 298.15 K, machine-learned potential, ±0.4 kcal/mol)**

CCOC(=O)CC:

bond: radicals formed, bond dissociation enthalpy (kcal/mol)
C-C: methyl radical ([CH3]) + [CH2]OC(=O)CC, 90.1
C-O: ethyl radical ([CH2]C) + CCC([O])=O, 89.5
C-O: CC[O] + CC[C]=O, 100.1
C-C: CCO[C]=O + ethyl radical ([CH2]C), 93.1
C-C: [CH2]C(=O)OCC + methyl radical ([CH3]), 86.6
C-H: [CH2]COC(=O)CC + hydrogen atom ([H]), 102.9
C-H: C[CH]OC(=O)CC + hydrogen atom ([H]), 97.8
C-H: C[CH]C(=O)OCC + hydrogen atom ([H]), 93.6
C-H: [CH2]CC(=O)OCC + hydrogen atom ([H]), 101.8

CCOC(=O)CC#N:

C-C: methyl radical ([CH3]) + [CH2]OC(=O)CC#N, 91.4
C-O: ethyl radical ([CH2]C) + N#CCC([O])=O, 92.2
C-O: CC[O] + N#CC[C]=O, 101.4
C-C: CCO[C]=O + [CH2]C#N, 82.7
C-C: [CH2]C(=O)OCC + [C]#N, 113.2
C-H: [CH2]COC(=O)CC#N + hydrogen atom ([H]), 103.0
C-H: C[CH]OC(=O)CC#N + hydrogen atom ([H]), 98.5
C-H: CCOC(=O)[CH]C#N + hydrogen atom ([H]), 91.2